# Conformers, computed (isolated molecules, atoms numbered as in the SMILES, hydrogens last, from a machine-learned potential, ±0.004 eV)

## O=C(N[C@@]1(C(F)F)CCNC1)[C@H]1CCc2nnccc2NC1

conformer: shape, ΔE (eV)
1: O1-C2-N3-C4 9°; C2-N3-C4-C5 58°; N3-C4-C5-F6 55°; O1-C2-C12-C13 117°, 0.000
2: O1-C2-N3-C4 7°; C2-N3-C4-C5 59°; N3-C4-C5-F6 177°; O1-C2-C12-C13 115°, 0.003
3: O1-C2-N3-C4 8°; C2-N3-C4-C5 -173°; N3-C4-C5-F6 -173°; O1-C2-C12-C13 112°, 0.042
4: O1-C2-N3-C4 5°; C2-N3-C4-C5 60°; N3-C4-C5-F6 57°; O1-C2-C12-C13 -150°, 0.047
5: O1-C2-N3-C4 2°; C2-N3-C4-C5 68°; N3-C4-C5-F6 65°; O1-C2-C12-C13 -27°, 0.092

## O=C(N[C@@]1(C(F)F)COSC1)c1cccc2ncccc12

1: O1-C2-N3-C4 -6°; C2-N3-C4-C5 63°; N3-C4-C5-F6 61°; O1-C2-C12-C13 -139°, 0.000
2: O1-C2-N3-C4 15°; C2-N3-C4-C5 -67°; N3-C4-C5-F6 -65°; O1-C2-C12-C13 -134°, 0.016
3: O1-C2-N3-C4 -6°; C2-N3-C4-C5 64°; N3-C4-C5-F6 176°; O1-C2-C12-C13 47°, 0.045
4: O1-C2-N3-C4 1°; C2-N3-C4-C5 178°; N3-C4-C5-F6 59°; O1-C2-C12-C13 139°, 0.067
5: O1-C2-N3-C4 3°; C2-N3-C4-C5 178°; N3-C4-C5-F6 -59°; O1-C2-C12-C13 -42°, 0.123

## O=C(N[C@@]1(/C=N\O)C[C@@H](Br)O1)c1cc(F)nc(NCCO)n1

1: O1-C2-N3-C4 -13°; C2-N3-C4-C5 45°; N3-C4-C5-N6 80°; C5-N6-O7-H25 -180°; O1-C2-C12-C13 -5°, 0.000
2: O1-C2-N3-C4 -8°; C2-N3-C4-C5 45°; N3-C4-C5-N6 79°; C5-N6-O7-H25 180°; O1-C2-C12-C13 -3°; hydrogen bond O21-H···N16 1.99 Å, 0.054
3: O1-C2-N3-C4 -9°; C2-N3-C4-C5 43°; N3-C4-C5-N6 79°; C5-N6-O7-H25 180°; O1-C2-C12-C13 -4°, 0.096
4: O1-C2-N3-C4 3°; C2-N3-C4-C5 -174°; N3-C4-C5-N6 72°; C5-N6-O7-H25 179°; O1-C2-C12-C13 0°, 0.113
5: O1-C2-N3-C4 2°; C2-N3-C4-C5 -175°; N3-C4-C5-N6 72°; C5-N6-O7-H25 179°; O1-C2-C12-C13 -3°, 0.133

## O=C(NC1(/C=N/O)CCCCCC1)OB(O)c1ccon1

1: O1-C2-N3-C4 2°; C2-N3-C4-C5 55°; N3-C4-C5-N6 116°; C5-N6-O7-H24 179°; O1-C2-O14-B15 -1°; hydrogen bond O16-H···O1 1.85 Å, 0.000
2: O1-C2-N3-C4 -4°; C2-N3-C4-C5 -51°; N3-C4-C5-N6 -82°; C5-N6-O7-H24 -180°; O1-C2-O14-B15 0°; hydrogen bond O16-H···O1 1.85 Å, 0.181
3: O1-C2-N3-C4 -176°; C2-N3-C4-C5 -57°; N3-C4-C5-N6 147°; C5-N6-O7-H24 -180°; O1-C2-O14-B15 1°; hydrogen bond O16-H···O1 1.85 Å, 0.201
4: O1-C2-N3-C4 -11°; C2-N3-C4-C5 59°; N3-C4-C5-N6 -153°; C5-N6-O7-H24 -176°; O1-C2-O14-B15 55°, 0.227
5: O1-C2-N3-C4 -5°; C2-N3-C4-C5 -69°; N3-C4-C5-N6 -15°; C5-N6-O7-H24 -176°; O1-C2-O14-B15 -54°, 0.301

## O=C(NC1(/C=N\O)CCCCCC1)OB(O)c1ccon1

1: O1-C2-N3-C4 13°; C2-N3-C4-C5 51°; N3-C4-C5-N6 48°; C5-N6-O7-H24 -180°; O1-C2-O14-B15 -2°; hydrogen bond O16-H···O1 1.84 Å, 0.000
2: O1-C2-N3-C4 10°; C2-N3-C4-C5 49°; N3-C4-C5-N6 59°; C5-N6-O7-H24 -179°; O1-C2-O14-B15 -3°; hydrogen bond O16-H···O1 1.85 Å, 0.068
3: O1-C2-N3-C4 2°; C2-N3-C4-C5 -59°; N3-C4-C5-N6 -170°; C5-N6-O7-H24 -180°; O1-C2-O14-B15 1°; hydrogen bond O16-H···O1 1.86 Å, 0.119
4: O1-C2-N3-C4 11°; C2-N3-C4-C5 49°; N3-C4-C5-N6 58°; C5-N6-O7-H24 180°; O1-C2-O14-B15 -33°, 0.287

## O=C(N[C@@]1(CCO)CCCN1)C(F)(F)c1nnnn1CNO

1: O1-C2-N3-C4 5°; C2-N3-C4-C5 -67°; N3-C4-C5-C6 175°; C4-C5-C6-O7 62°; C5-C6-O7-H28 174°; hydrogen bond N11-H···O7 2.15 Å; hydrogen bond O22-H···O1 1.83 Å, 0.000
2: O1-C2-N3-C4 -6°; C2-N3-C4-C5 -60°; N3-C4-C5-C6 -63°; C4-C5-C6-O7 69°; C5-C6-O7-H28 174°, 0.136
3: O1-C2-N3-C4 4°; C2-N3-C4-C5 71°; N3-C4-C5-C6 48°; C4-C5-C6-O7 55°; C5-C6-O7-H28 67°; hydrogen bond N11-H···O1 2.24 Å, 0.196
4: O1-C2-N3-C4 3°; C2-N3-C4-C5 -59°; N3-C4-C5-C6 -53°; C4-C5-C6-O7 -172°; C5-C6-O7-H28 -66°, 0.219
5: O1-C2-N3-C4 -4°; C2-N3-C4-C5 83°; N3-C4-C5-C6 -56°; C4-C5-C6-O7 -60°; C5-C6-O7-H28 95°; hydrogen bond O7-H···O1 1.94 Å, 0.222